**Conformers, calculated (isolated molecules, atoms numbered as in the SMILES, hydrogens last, ±0.4 kJ/mol)**

**O=C(CB(O)O)C[C@@H](O)CCl**

conformer	shape	relative energy (kJ/mol)
1	O1-C2-C3-B4 -101°; C2-C3-B4-O5 171°; C3-B4-O5-H14 179°; C3-B4-O6-H15 1°; O1-C2-C7-C8 44°; hydrogen bond O6-H···O9 1.83 Å	0.0
2	O1-C2-C3-B4 1°; C2-C3-B4-O5 0°; C3-B4-O5-H14 0°; C3-B4-O6-H15 180°; O1-C2-C7-C8 -77°; hydrogen bond O5-H···O1 1.88 Å	3.6
3	O1-C2-C3-B4 6°; C2-C3-B4-O5 176°; C3-B4-O5-H14 180°; C3-B4-O6-H15 1°; O1-C2-C7-C8 57°; hydrogen bond O6-H···O1 1.87 Å	9.6

**CC(=O)ON1CC[C@@H](C(F)(F)F)CC1=O**

conformer	shape	relative energy (kJ/mol)
1	C1-C2-O4-N5 171°; C2-O4-N5-C6 84°; C7-C8-C9-F10 -60°	0.0
2	C1-C2-O4-N5 -171°; C2-O4-N5-C6 -116°; C7-C8-C9-F10 59°	7.1
3	C1-C2-O4-N5 -170°; C2-O4-N5-C6 -84°; C7-C8-C9-F10 71°	9.8
4	C1-C2-O4-N5 171°; C2-O4-N5-C6 121°; C7-C8-C9-F10 -49°	10.9
5	C1-C2-O4-N5 -171°; C2-O4-N5-C6 -79°; C7-C8-C9-F10 -176°	13.6

**O=C(Cc1ccccc1)[C@@H]1CO1**

conformer	shape	relative energy (kJ/mol)
1	O1-C2-C3-C4 104°; C2-C3-C4-C5 117°; O1-C2-C10-C11 -119°	0.0
2	O1-C2-C3-C4 101°; C2-C3-C4-C5 -55°; O1-C2-C10-C11 -122°	0.3
3	O1-C2-C3-C4 3°; C2-C3-C4-C5 -105°; O1-C2-C10-C11 -125°	6.6
4	O1-C2-C3-C4 -120°; C2-C3-C4-C5 -114°; O1-C2-C10-C11 39°	9.1

**NS(=O)(=O)c1ccsc1O**

conformer	shape	relative energy (kJ/mol)
1	H11-N1-S2-O3 -21°; N1-S2-C5-C6 66°; S8-C9-O10-H15 177°; hydrogen bond O10-H···O3 1.80 Å	0.0
2	H11-N1-S2-O3 177°; N1-S2-C5-C6 74°; S8-C9-O10-H15 175°; hydrogen bond O10-H···O4 1.81 Å	0.3
3	H11-N1-S2-O3 5°; N1-S2-C5-C6 180°; S8-C9-O10-H15 -180°	16.0

**ONc1ocnc1/N=N/c1cccnc1**

conformer	shape	relative energy (kJ/mol)
1	H16-O1-N2-C3 -118°; O1-N2-C3-O4 52°; N6-C7-N8-N9 173°; N8-N9-C10-C11 -4°; hydrogen bond N2-H···N9 2.20 Å	0.0
2	H16-O1-N2-C3 -117°; O1-N2-C3-O4 52°; N6-C7-N8-N9 172°; N8-N9-C10-C11 170°; hydrogen bond N2-H···N9 2.20 Å	4.3
3	H16-O1-N2-C3 -120°; O1-N2-C3-O4 64°; N6-C7-N8-N9 -1°; N8-N9-C10-C11 165°	11.1
4	H16-O1-N2-C3 97°; O1-N2-C3-O4 141°; N6-C7-N8-N9 0°; N8-N9-C10-C11 -160°	21.0

**COc1cc(C[C@@]23CCCC[C@@H]2OCCC3)cs1**

conformer	shape	relative energy (kJ/mol)
1	C1-O2-C3-C4 0°; C4-C5-C6-C7 -84°; C5-C6-C7-C8 -69°; C6 on C7 equatorial; C16 on C7 axial; O13 on C12 equatorial; C6 on C7 axial; C8 on C7 equatorial; C11 on C12 axial	0.0
2	C1-O2-C3-C4 -1°; C4-C5-C6-C7 89°; C5-C6-C7-C8 -59°; C6 on C7 equatorial; C16 on C7 axial; O13 on C12 equatorial; C6 on C7 axial; C8 on C7 equatorial; C11 on C12 axial	2.9
3	C1-O2-C3-C4 179°; C4-C5-C6-C7 88°; C5-C6-C7-C8 64°; C6 on C7 equatorial; C16 on C7 axial; O13 on C12 equatorial; C6 on C7 axial; C8 on C7 equatorial; C11 on C12 axial	5.9
4	C1-O2-C3-C4 -1°; C4-C5-C6-C7 77°; C5-C6-C7-C8 164°; C6 on C7 equatorial; C16 on C7 axial; O13 on C12 equatorial; C6 on C7 axial; C8 on C7 equatorial; C11 on C12 axial	12.8
5	C1-O2-C3-C4 -179°; C4-C5-C6-C7 78°; C5-C6-C7-C8 163°; C6 on C7 equatorial; C16 on C7 axial; O13 on C12 equatorial; C6 on C7 axial; C8 on C7 equatorial; C11 on C12 axial	18.6